## Electron affinities of radicals (computed, isolated molecules, 298.15 K, from a machine-learned potential, ±0.5 kcal/mol)

radical	anion	electron affinity (kcal/mol)
C#CC1[N]CCC1F	C#CC1[N-]CCC1F	27.4
C#CC1[N]CC1CO	C#CC1[N-]CC1CO	34.0
C#CC1[N]CCC1C=O	C#CC1[N-]CCC1C=O	35.0
C#CC1NCC[C]1C=O	C#CC1NCC[C-]1C=O	42.8
C#CC1NCC(C(Oc2ccc([NH])cc2F)[Si](C)(C)C)O1	C#CC1NCC(C(Oc2ccc([NH-])cc2F)[Si](C)(C)C)O1	43.4
C#CC1[N]CC(C(Oc2ccc(N)cc2F)[Si](C)(C)C)O1	C#CC1[N-]CC(C(Oc2ccc(N)cc2F)[Si](C)(C)C)O1	44.4
C#CC1NCC1C[O]	C#CC1NCC1C[O-]	53.6
C#CC1NC1(Br)N[C](NC(C)=O)C(=O)C(N)=O	C#CC1NC1(Br)N[C-](NC(C)=O)C(=O)C(N)=O	58.4
C#CC1NC1(Br)NC(NC([CH2])=O)C(=O)C(N)=O	C#CC1NC1(Br)NC(NC([CH2-])=O)C(=O)C(N)=O	58.6
[C]#CC1OCCS1	[C-]#CC1OCCS1	75.3
[C]#CC1NCCC1F	[C-]#CC1NCCC1F	75.6
[C]#CC1NCCC1C=O	[C-]#CC1NCCC1C=O	77.1
[C]#CC1NCC1CO	[C-]#CC1NCC1CO	78.6
[C]#CC1SCCC(C)S1	[C-]#CC1SCCC(C)S1	78.6
[C]#CC1NCC(N)(O)S1	[C-]#CC1NCC(N)(O)S1	79.8
[C]#CC1NCC(C(Oc2ccc(N)cc2F)[Si](C)(C)C)O1	[C-]#CC1NCC(C(Oc2ccc(N)cc2F)[Si](C)(C)C)O1	83.3
[C]#CC1NC1(Br)NC(NC(C)=O)C(=O)C(N)=O	[C-]#CC1NC1(Br)NC(NC(C)=O)C(=O)C(N)=O	83.5
C#CC1NC1(Br)NC([N]C(C)=O)C(=O)C(N)=O	C#CC1NC1(Br)NC([N-]C(C)=O)C(=O)C(N)=O	87.8
C#CC1NC1(Br)NC(NC(C)=O)C(=O)C([NH])=O	C#CC1NC1(Br)NC(NC(C)=O)C(=O)C([NH-])=O	89.0